Calculated conformers (gas phase, atoms numbered as in the SMILES, hydrogens last, machine-learned potential, ±0.004 eV):

COC/C=N/C(=O)CN(C)C:

{"conformer": "1", "shape": "C1-O2-C3-C4 71°; O2-C3-C4-N5 -123°; C4-N5-C6-O7 70°; N5-C6-C8-N9 54°; C6-C8-N9-C10 -167°", "delta_e_ev": 0.000}
{"conformer": "2", "shape": "C1-O2-C3-C4 178°; O2-C3-C4-N5 153°; C4-N5-C6-O7 -49°; N5-C6-C8-N9 -176°; C6-C8-N9-C10 63°", "delta_e_ev": 0.022}
{"conformer": "3", "shape": "C1-O2-C3-C4 71°; O2-C3-C4-N5 -138°; C4-N5-C6-O7 51°; N5-C6-C8-N9 176°; C6-C8-N9-C10 -63°", "delta_e_ev": 0.032}
{"conformer": "4", "shape": "C1-O2-C3-C4 -177°; O2-C3-C4-N5 -148°; C4-N5-C6-O7 -83°; N5-C6-C8-N9 -69°; C6-C8-N9-C10 -72°", "delta_e_ev": 0.034}
{"conformer": "5", "shape": "C1-O2-C3-C4 178°; O2-C3-C4-N5 152°; C4-N5-C6-O7 -87°; N5-C6-C8-N9 -75°; C6-C8-N9-C10 -74°", "delta_e_ev": 0.034}

COC/C=N\C(=O)CN(C)C:

{"conformer": "1", "shape": "C1-O2-C3-C4 -152°; O2-C3-C4-N5 32°; C4-N5-C6-O7 75°; N5-C6-C8-N9 -175°; C6-C8-N9-C10 65°", "delta_e_ev": 0.000}
{"conformer": "2", "shape": "C1-O2-C3-C4 127°; O2-C3-C4-N5 -23°; C4-N5-C6-O7 -80°; N5-C6-C8-N9 -174°; C6-C8-N9-C10 -74°", "delta_e_ev": 0.002}
{"conformer": "3", "shape": "C1-O2-C3-C4 180°; O2-C3-C4-N5 -170°; C4-N5-C6-O7 -77°; N5-C6-C8-N9 -84°; C6-C8-N9-C10 161°", "delta_e_ev": 0.015}
{"conformer": "4", "shape": "C1-O2-C3-C4 73°; O2-C3-C4-N5 -150°; C4-N5-C6-O7 -62°; N5-C6-C8-N9 -174°; C6-C8-N9-C10 -72°", "delta_e_ev": 0.064}
{"conformer": "5", "shape": "C1-O2-C3-C4 -177°; O2-C3-C4-N5 -161°; C4-N5-C6-O7 -65°; N5-C6-C8-N9 94°; C6-C8-N9-C10 -64°", "delta_e_ev": 0.089}

COC/C=N\C(=O)Cc1ccc(C#N)cc1:

{"conformer": "1", "shape": "C1-O2-C3-C4 -178°; O2-C3-C4-N5 142°; C4-N5-C6-O7 76°; N5-C6-C8-C9 82°; C6-C8-C9-C10 85°", "delta_e_ev": 0.000}
{"conformer": "2", "shape": "C1-O2-C3-C4 -73°; O2-C3-C4-N5 151°; C4-N5-C6-O7 64°; N5-C6-C8-C9 70°; C6-C8-C9-C10 83°", "delta_e_ev": 0.014}
{"conformer": "3", "shape": "C1-O2-C3-C4 178°; O2-C3-C4-N5 170°; C4-N5-C6-O7 -76°; N5-C6-C8-C9 -78°; C6-C8-C9-C10 -77°", "delta_e_ev": 0.034}
{"conformer": "4", "shape": "C1-O2-C3-C4 -162°; O2-C3-C4-N5 35°; C4-N5-C6-O7 74°; N5-C6-C8-C9 -175°; C6-C8-C9-C10 113°", "delta_e_ev": 0.062}

COC/C=N/C(=O)Cc1ccc(OC)cc1:

{"conformer": "1", "shape": "C1-O2-C3-C4 -68°; O2-C3-C4-N5 135°; C4-N5-C6-O7 -63°; N5-C6-C8-C9 -53°; C6-C8-C9-C10 102°", "delta_e_ev": 0.000}
{"conformer": "2", "shape": "C1-O2-C3-C4 67°; O2-C3-C4-N5 -135°; C4-N5-C6-O7 68°; N5-C6-C8-C9 62°; C6-C8-C9-C10 -118°", "delta_e_ev": 0.001}
{"conformer": "3", "shape": "C1-O2-C3-C4 -71°; O2-C3-C4-N5 134°; C4-N5-C6-O7 76°; N5-C6-C8-C9 73°; C6-C8-C9-C10 68°", "delta_e_ev": 0.040}
{"conformer": "4", "shape": "C1-O2-C3-C4 -177°; O2-C3-C4-N5 -137°; C4-N5-C6-O7 83°; N5-C6-C8-C9 77°; C6-C8-C9-C10 80°", "delta_e_ev": 0.053}
{"conformer": "5", "shape": "C1-O2-C3-C4 178°; O2-C3-C4-N5 151°; C4-N5-C6-O7 73°; N5-C6-C8-C9 66°; C6-C8-C9-C10 76°", "delta_e_ev": 0.054}

COCCC(=O)/N=C/B(O)O:

{"conformer": "1", "shape": "C1-O2-C3-C4 176°; O2-C3-C4-C5 -56°; C3-C4-C5-O6 138°; C4-C5-N7-C8 119°; N7-C8-B9-O10 178°", "delta_e_ev": 0.000}
{"conformer": "2", "shape": "C1-O2-C3-C4 69°; O2-C3-C4-C5 46°; C3-C4-C5-O6 -121°; C4-C5-N7-C8 -117°; N7-C8-B9-O10 0°", "delta_e_ev": 0.132}
{"conformer": "3", "shape": "C1-O2-C3-C4 -79°; O2-C3-C4-C5 74°; C3-C4-C5-O6 -123°; C4-C5-N7-C8 126°; N7-C8-B9-O10 -2°", "delta_e_ev": 0.134}
{"conformer": "4", "shape": "C1-O2-C3-C4 73°; O2-C3-C4-C5 56°; C3-C4-C5-O6 77°; C4-C5-N7-C8 116°; N7-C8-B9-O10 179°", "delta_e_ev": 0.167}
{"conformer": "5", "shape": "C1-O2-C3-C4 -180°; O2-C3-C4-C5 -179°; C3-C4-C5-O6 -89°; C4-C5-N7-C8 129°; N7-C8-B9-O10 1°", "delta_e_ev": 0.360}

COCCC(=O)/N=C\B(O)O:

{"conformer": "1", "shape": "C1-O2-C3-C4 -179°; O2-C3-C4-C5 60°; C3-C4-C5-O6 -141°; C4-C5-N7-C8 -125°; N7-C8-B9-O10 46°; hydrogen bond O10-H···O2 1.80 Å", "delta_e_ev": 0.000}
{"conformer": "2", "shape": "C1-O2-C3-C4 176°; O2-C3-C4-C5 -61°; C3-C4-C5-O6 -75°; C4-C5-N7-C8 -109°; N7-C8-B9-O10 147°; hydrogen bond O11-H···O6 1.96 Å", "delta_e_ev": 0.013}
{"conformer": "3", "shape": "C1-O2-C3-C4 173°; O2-C3-C4-C5 -60°; C3-C4-C5-O6 -73°; C4-C5-N7-C8 -108°; N7-C8-B9-O10 142°; hydrogen bond O11-H···O6 2.02 Å", "delta_e_ev": 0.102}